## Bond dissociation enthalpies of O=C(S)C(=O)S (computed, gas phase, 298.15 K, machine-learned potential, ±0.4 kcal/mol)

bond: radicals formed; bond dissociation enthalpy (kcal/mol)
- C-S: O=[C]C(=O)S + sulfanyl radical, [SH]; 77.5
- C-C: O=[C]S + O=[C]S; 68.2
- S-H: O=C([S])C(=O)S + hydrogen atom, [H]; 89.3